A molecule relaxed and distorted: computed positions (Å); atoms in the order of the SMILES, hydrogens last

# O=COCCOC(F)(F)F

0.456 eV higher:
Positions:
O1 -0.458 -2.460 1.454
C2 -1.223 -2.210 0.408
O3 -0.845 -1.553 -0.694
C4 0.517 -1.105 -0.700
C5 0.691 0.165 0.083
O6 -0.016 1.196 -0.623
C7 -0.058 2.379 0.001
F8 1.164 2.868 0.251
F9 -0.690 2.316 1.178
F10 -0.700 3.235 -0.770
H11 -2.268 -2.513 0.310
H12 1.160 -1.877 -0.281
H13 0.755 -0.941 -1.747
H14 0.291 0.060 1.090
H15 1.749 0.420 0.135

Relaxed:
Positions:
O1 -0.527 -2.437 1.359
C2 -1.223 -2.210 0.408
O3 -0.845 -1.553 -0.694
C4 0.517 -1.105 -0.700
C5 0.691 0.165 0.083
O6 -0.016 1.196 -0.623
C7 -0.058 2.379 0.001
F8 1.164 2.868 0.251
F9 -0.690 2.316 1.178
F10 -0.700 3.235 -0.770
H11 -2.268 -2.513 0.310
H12 1.160 -1.877 -0.281
H13 0.755 -0.941 -1.747
H14 0.291 0.060 1.090
H15 1.749 0.420 0.135